Calculated bond dissociation enthalpies (isolated molecules, 298.15 K, some bonds left out, ±2 kJ/mol)

C#CCC=CC=NC(C)(C)C

bond,radicals formed,bond dissociation enthalpy (kJ/mol)
C-C,[C]#C + [CH2]C=CC=NC(C)(C)C,443
C-C,C#C[CH2] + [CH]=CC=NC(C)(C)C,378
C-N,C#CCC=CC=[N] + tert-butyl radical (C[C](C)C),310
C-C,C#CCC=CC=N[C](C)C + methyl radical ([CH3]),287
C-H,[C]#CCC=CC=NC(C)(C)C + hydrogen atom ([H]),558
C-H,C#C[CH]C=CC=NC(C)(C)C + hydrogen atom ([H]),317
C-H,C#CC[C]=CC=NC(C)(C)C + hydrogen atom ([H]),461
C-H,C#CCC=[C]C=NC(C)(C)C + hydrogen atom ([H]),447
C-H,C#CCC=C[C]=NC(C)(C)C + hydrogen atom ([H]),399
C-H,C#CCC=CC=NC([CH2])(C)C + hydrogen atom ([H]),426

C#CCC=CC=NC1CC1

bond,radicals formed,bond dissociation enthalpy (kJ/mol)
C-C,[C]#C + [CH2]C=CC=NC1CC1,441
C-C,C#C[CH2] + [CH]=CC=NC1CC1,381
C-C,[CH]=CCC#C + [CH]=NC1CC1,447
C-N,C#CCC=CC=[N] + [CH]1CC1,367
C-H,[C]#CCC=CC=NC1CC1 + hydrogen atom ([H]),558
C-H,C#C[CH]C=CC=NC1CC1 + hydrogen atom ([H]),316
C-H,C#CC[C]=CC=NC1CC1 + hydrogen atom ([H]),461
C-H,C#CCC=[C]C=NC1CC1 + hydrogen atom ([H]),471
C-H,C#CCC=C[C]=NC1CC1 + hydrogen atom ([H]),414
C-H,C#CCC=CC=N[C]1CC1 + hydrogen atom ([H]),396
C-H,C#CCC=CC=NC1[CH]C1 + hydrogen atom ([H]),462

C#CCC=CC=NCc1ccccc1

bond,radicals formed,bond dissociation enthalpy (kJ/mol)
C-C,[C]#C + [CH2]C=CC=NCc1ccccc1,456
C-C,C#C[CH2] + [CH]=CC=NCc1ccccc1,382
C-C,[CH]=CCC#C + [CH]=NCc1ccccc1,444
C-N,C#CCC=CC=[N] + benzyl radical ([CH2]c1ccccc1),267
C-C,C#CCC=CC=N[CH2] + phenyl radical ([c]1ccccc1),356
C-H,[C]#CCC=CC=NCc1ccccc1 + hydrogen atom ([H]),558
C-H,C#C[CH]C=CC=NCc1ccccc1 + hydrogen atom ([H]),318
C-H,C#CC[C]=CC=NCc1ccccc1 + hydrogen atom ([H]),461
C-H,C#CCC=[C]C=NCc1ccccc1 + hydrogen atom ([H]),470
C-H,C#CCC=C[C]=NCc1ccccc1 + hydrogen atom ([H]),411
C-H,C#CCC=CC=N[CH]c1ccccc1 + hydrogen atom ([H]),306
C-H,C#CCC=CC=NCc1[c]cccc1 + hydrogen atom ([H]),471
C-H,C#CCC=CC=NCc1c[c]ccc1 + hydrogen atom ([H]),470
C-H,C#CCC=CC=NCc1cc[c]cc1 + hydrogen atom ([H]),472

C#CCN=CC=Cc1ccc(F)cc1

bond,radicals formed,bond dissociation enthalpy (kJ/mol)
C-C,[C]#C + [CH2]N=CC=Cc1ccc(F)cc1,430
C-N,C#C[CH2] + [N]=CC=Cc1ccc(F)cc1,265
C-C,[CH]=NCC#C + [CH]=Cc1ccc(F)cc1,445
C-C,[CH]=CC=NCC#C + Fc1cc[c]cc1,498
C-F,C#CCN=CC=Cc1cc[c]cc1 + fluorine atom ([F]),530
C-H,[C]#CCN=CC=Cc1ccc(F)cc1 + hydrogen atom ([H]),558
C-H,C#C[CH]N=CC=Cc1ccc(F)cc1 + hydrogen atom ([H]),316
C-H,C#CCN=[C]C=Cc1ccc(F)cc1 + hydrogen atom ([H]),412
C-H,C#CCN=C[C]=Cc1ccc(F)cc1 + hydrogen atom ([H]),443
C-H,C#CCN=CC=[C]c1ccc(F)cc1 + hydrogen atom ([H]),436
C-H,C#CCN=CC=Cc1[c]cc(F)cc1 + hydrogen atom ([H]),472
C-H,C#CCN=CC=Cc1c[c]c(F)cc1 + hydrogen atom ([H]),482

C#CN=CC=C

bond,radicals formed,bond dissociation enthalpy (kJ/mol)
C-N,[C]#C + C=CC=[N],462
C-C,[CH]=NC#C + vinyl radical ([CH]=C),453
C-H,[C]#CN=CC=C + hydrogen atom ([H]),507
C-H,C#CN=[C]C=C + hydrogen atom ([H]),422
C-H,C#CN=C[C]=C + hydrogen atom ([H]),422
C-H,[CH]=CC=NC#C + hydrogen atom ([H]),469

C#CN=CC=CCOC

bond,radicals formed,bond dissociation enthalpy (kJ/mol)
C-N,[C]#C + COCC=CC=[N],463
C-C,[CH]=NC#C + [CH]=CCOC,459
C-C,[CH]=CC=NC#C + [CH2]OC,414
C-O,C#CN=CC=C[CH2] + methoxy radical (C[O]),268
C-O,C#CN=CC=CC[O] + methyl radical ([CH3]),353
C-H,[C]#CN=CC=CCOC + hydrogen atom ([H]),507
C-H,C#CN=[C]C=CCOC + hydrogen atom ([H]),420
C-H,C#CN=C[C]=CCOC + hydrogen atom ([H]),427
C-H,C#CN=CC=[C]COC + hydrogen atom ([H]),464
C-H,C#CN=CC=C[CH]OC + hydrogen atom ([H]),309
C-H,C#CN=CC=CCO[CH2] + hydrogen atom ([H]),405

C(=CC1CC1)C=NC1CO1

bond,radicals formed,bond dissociation enthalpy (kJ/mol)
C-C,[CH]=CC=NC1CO1 + [CH]1CC1,476
C-C,[CH]=CC1CC1 + [CH]=NC1CO1,456
C-N,[N]=CC=CC1CC1 + [CH]1CO1,362
C-H,[C](=CC1CC1)C=NC1CO1 + hydrogen atom ([H]),476
C-H,[C](=CC=NC1CO1)C1CC1 + hydrogen atom ([H]),461
C-H,C(=C[C]1CC1)C=NC1CO1 + hydrogen atom ([H]),386
C-H,[CH]1CC1C=CC=NC1CO1 + hydrogen atom ([H]),465
C-H,[C](C=CC1CC1)=NC1CO1 + hydrogen atom ([H]),420
C-H,C(=CC1CC1)C=N[C]1CO1 + hydrogen atom ([H]),372
C-H,[CH]1OC1N=CC=CC1CC1 + hydrogen atom ([H]),441

C(=CC1CCC1)C=Nc1cccs1

bond,radicals formed,bond dissociation enthalpy (kJ/mol)
C-C,[CH]=CC=Nc1cccs1 + [CH]1CCC1,439
C-C,[CH]=CC1CCC1 + [CH]=Nc1cccs1,451
C-N,[N]=CC=CC1CCC1 + [c]1cccs1,409
C-H,[C](=CC1CCC1)C=Nc1cccs1 + hydrogen atom ([H]),415
C-H,[C](=CC=Nc1cccs1)C1CCC1 + hydrogen atom ([H]),468
C-H,C(=C[C]1CCC1)C=Nc1cccs1 + hydrogen atom ([H]),331
C-H,[CH]1CCC1C=CC=Nc1cccs1 + hydrogen atom ([H]),436
C-H,[CH]1CC(C=CC=Nc2cccs2)C1 + hydrogen atom ([H]),435
C-H,[C](C=CC1CCC1)=Nc1cccs1 + hydrogen atom ([H]),423
C-H,[c]1ccsc1N=CC=CC1CCC1 + hydrogen atom ([H]),496
C-H,[c]1csc(N=CC=CC2CCC2)c1 + hydrogen atom ([H]),496
C-H,[c]1ccc(N=CC=CC2CCC2)s1 + hydrogen atom ([H]),506